Heats of reaction (computed, isolated molecules, 298.15 K, ±3 kJ/mol)

reaction                                                   reaction enthalpy (kJ/mol)  ΔG (kJ/mol)
CN=C(C)C=C(O)OC(C)=O + O → CC(=O)C=C(O)OC(C)=O + CN        5.3                         0.5
CC(=O)OC(O)=CC(C)(O)O → CC(=O)C=C(O)OC(C)=O + O            -20.3                       -68.9
NCCO + O=C(O)NC[N+](=O)[O-] → NCCOC(=O)NC[N+](=O)[O-] + O  -12.9                       -6.4
CCN + COC(=O)NC[N+](=O)[O-] → NCCOC(=O)NC[N+](=O)[O-] + C  -25.2                       -14.2
N#CC1CC1CC(Cl)C(=O)O → N#CC1CC1C=CC(=O)O + Cl              39.4                        -4.8
CNC(=O)C=CC1CC1C#N + O → N#CC1CC1C=CC(=O)O + CN            29.4                        27.7
C#CCNC(=O)C(N)C1CC1Cl + Cl → C#CCNC(=O)C(N)C1CC1 + ClCl    116.0                       114.0
C#CCNC(=O)C(N)C1(Cl)CC1 + Cl → C#CCNC(=O)C(N)C1CC1 + ClCl  124.3                       120.6